A relaxed molecule: calculated positions (Å); atoms in the order of the SMILES, hydrogens last

{"atoms": ["C", "C", "C", "C", "C", "N", "C", "C", "N", "H", "H", "H", "H", "H", "H"],
 "positions": [[1.278, -0.359, 2.68], [0.696, 0.062, 1.411], [0.216, 0.416, 0.365], [-0.39, 0.79, -0.912], [0.549, 1.563, -1.74], [1.272, 2.151, -2.422], [-0.847, -0.448, -1.715], [-1.869, -1.196, -0.987], [-2.686, -1.77, -0.405], [1.149, 0.415, 3.433], [0.796, -1.267, 3.034], [2.342, -0.554, 2.565], [-1.26, 1.425, -0.729], [0.007, -1.094, -1.902], [-1.254, -0.132, -2.675]]}

Bonds of each atom but hydrogen, with their lengths:
C1: C2 1.458, H10 1.088, H11 1.087, H12 1.088
C2: C1 1.458, C3 1.204
C3: C2 1.204, C4 1.462
C4: C3 1.462, C5 1.471, C7 1.545, H13 1.093
C5: C4 1.471, N6 1.155
N6: C5 1.155
C7: C4 1.545, C8 1.461, H14 1.087, H15 1.090
C8: C7 1.461, N9 1.156
N9: C8 1.156

Triple bonds: C2#C3, C5#N6, C8#N9

C4 [C@@H]: H13, C5, C7 clockwise seen from C3

SMILES: CC#C[C@@H](C#N)CC#N